## Calculated geometry (gas phase, Å, at the energy minimum)

19
C5H7F2NO4
C -1.51 0.27 -0.74
H -3.38 -0.32 -1.55
O -0.58 -1.44 2.10
H 2.32 -0.71 -0.47
H 0.49 1.74 -0.24
C 2.06 0.34 -0.55
O -1.86 1.30 -0.23
H -1.95 -0.96 -2.42
H 1.40 0.92 2.01
H -2.40 -1.64 -0.86
O 1.55 -1.58 1.70
N 0.50 -0.96 1.80
F 2.13 0.72 -1.85
O -0.22 -0.16 -0.71
C 0.69 0.69 -0.01
C 0.54 0.50 1.49
C -2.38 -0.72 -1.44
F 2.98 1.07 0.13
H -0.39 0.92 1.83
SMILES: CC(=O)O[C@@H](C[N+](=O)[O-])C(F)F

28
C9H17NO
H 4.75 -2.00 1.14
C -0.22 0.06 -0.64
C 1.84 -0.95 0.15
H 3.21 -2.05 2.94
C 3.90 -2.17 0.49
H 3.73 -3.25 0.41
H -1.65 0.87 0.73
H 0.12 -0.69 1.40
O 0.21 0.26 -1.77
N 2.74 -1.48 1.00
C -2.35 1.34 -1.26
H -1.82 3.18 -0.25
C -1.72 2.73 -1.24
H -2.19 -0.52 -0.18
C 2.33 -1.80 2.35
H -4.00 1.83 0.06
C 0.57 -0.55 0.42
H 1.64 -2.65 2.37
C -3.84 1.42 -0.94
C -1.65 0.42 -0.27
H 4.13 -1.79 -0.50
H -0.66 2.69 -1.50
H 2.19 -0.80 -0.87
H -2.22 3.39 -1.96
H -4.35 2.07 -1.65
H -4.31 0.44 -0.98
H 1.84 -0.94 2.80
H -2.22 0.92 -2.25
SMILES: CC(C)CC(=O)/C=C/N(C)C